Computed conformers (isolated molecules, atoms numbered as in the SMILES, hydrogens last, from a machine-learned potential, ±0.1 kcal/mol):

**CNc1c(NC(=O)CC(=O)c2cnn[nH]2)ccc2c1OCCC2**

conformer	shape	ΔE (kcal/mol)
1	C1-N2-C3-C4 -87°; C3-C4-N5-C6 167°; C4-N5-C6-O7 2°; N5-C6-C8-C9 93°; C6-C8-C9-O10 -111°; hydrogen bond N15-H···O7 1.92 Å	0.00
2	C1-N2-C3-C4 -89°; C3-C4-N5-C6 170°; C4-N5-C6-O7 -2°; N5-C6-C8-C9 -99°; C6-C8-C9-O10 114°; hydrogen bond N15-H···O7 1.90 Å	0.52
3	C1-N2-C3-C4 -87°; C3-C4-N5-C6 166°; C4-N5-C6-O7 2°; N5-C6-C8-C9 67°; C6-C8-C9-O10 -107°	1.49
4	C1-N2-C3-C4 90°; C3-C4-N5-C6 -172°; C4-N5-C6-O7 1°; N5-C6-C8-C9 180°; C6-C8-C9-O10 104°	3.79
5	C1-N2-C3-C4 88°; C3-C4-N5-C6 -168°; C4-N5-C6-O7 0°; N5-C6-C8-C9 171°; C6-C8-C9-O10 111°	3.82

**CNc1c(NC(=O)c2ncn(C#N)n2)nc2conc2c1C#N**

conformer	shape	ΔE (kcal/mol)
1	C1-N2-C3-C4 -173°; C3-C4-N5-C6 -51°; C4-N5-C6-O7 14°; N5-C6-C8-N9 5°; hydrogen bond N2-H···O7 1.79 Å; hydrogen bond N5-H···N9 2.21 Å	0.00
2	C1-N2-C3-C4 -171°; C3-C4-N5-C6 -51°; C4-N5-C6-O7 16°; N5-C6-C8-N9 -174°; hydrogen bond N2-H···O7 1.80 Å	0.82
3	C1-N2-C3-C4 169°; C3-C4-N5-C6 -145°; C4-N5-C6-O7 -150°; N5-C6-C8-N9 28°	4.01
4	C1-N2-C3-C4 -77°; C3-C4-N5-C6 170°; C4-N5-C6-O7 -4°; N5-C6-C8-N9 4°	4.08
5	C1-N2-C3-C4 -77°; C3-C4-N5-C6 166°; C4-N5-C6-O7 -4°; N5-C6-C8-N9 -173°	4.61

**CNc1c(NCc2cccnn2)csc1NC(=O)[C@]12CCC[C@H]1C2**

conformer	shape	ΔE (kcal/mol)
1	C1-N2-C3-C4 69°; C3-C4-N5-C6 165°; C4-N5-C6-C7 -165°; N5-C6-C7-C8 -159°; S14-C15-N16-C17 -1°	0.00
2	C1-N2-C3-C4 107°; C3-C4-N5-C6 -160°; C4-N5-C6-C7 -79°; N5-C6-C7-C8 -18°; S14-C15-N16-C17 135°; hydrogen bond N2-H···O18 2.04 Å	0.06
3	C1-N2-C3-C4 -85°; C3-C4-N5-C6 -164°; C4-N5-C6-C7 -176°; N5-C6-C7-C8 27°; S14-C15-N16-C17 -132°; hydrogen bond N2-H···O18 2.00 Å	0.57
4	C1-N2-C3-C4 -79°; C3-C4-N5-C6 169°; C4-N5-C6-C7 -165°; N5-C6-C7-C8 -157°; S14-C15-N16-C17 3°	1.59
5	C1-N2-C3-C4 71°; C3-C4-N5-C6 144°; C4-N5-C6-C7 -62°; N5-C6-C7-C8 127°; S14-C15-N16-C17 0°	3.92

**CNc1c(NN)nnc(C(N)=O)c1NC[C@H]1CCCCN1C(C)C**

conformer	shape	ΔE (kcal/mol)
1	C1-N2-C3-C4 120°; C3-C4-N5-N6 -176°; C4-N5-N6-H30 -94°; N8-C9-C10-N11 7°; C9-C10-N11-H32 -6°; hydrogen bond N14-H···O12 1.86 Å	0.00
2	C1-N2-C3-C4 -117°; C3-C4-N5-N6 83°; C4-N5-N6-H30 -85°; N8-C9-C10-N11 0°; C9-C10-N11-H32 0°; C15 on C16 axial; C22 on N21 equatorial; hydrogen bond N14-H···O12 1.83 Å	0.85
3	C1-N2-C3-C4 -116°; C3-C4-N5-N6 174°; C4-N5-N6-H30 -18°; N8-C9-C10-N11 -2°; C9-C10-N11-H32 1°; C15 on C16 axial; C22 on N21 axial; hydrogen bond N14-H···O12 1.83 Å	1.74
4	C1-N2-C3-C4 112°; C3-C4-N5-N6 -173°; C4-N5-N6-H30 -94°; N8-C9-C10-N11 7°; C9-C10-N11-H32 -174°; C15 on C16 equatorial; C22 on N21 axial; hydrogen bond N14-H···O12 1.86 Å	2.98
5	C1-N2-C3-C4 -113°; C3-C4-N5-N6 -52°; C4-N5-N6-H30 -80°; N8-C9-C10-N11 -1°; C9-C10-N11-H32 179°; hydrogen bond N14-H···O12 1.83 Å	6.89

**CNc1c(O)c(OC(=O)C2CC2)c(O[C@H](C)P(C)C)c(F)c1F**

conformer	shape	ΔE (kcal/mol)
1	C1-N2-C3-C4 -141°; C3-C4-O5-H28 136°; C4-C6-O7-C8 56°; C6-O7-C8-O9 -7°; O7-C8-C10-C11 -145°; hydrogen bond O5-H···O9 1.81 Å	0.00
2	C1-N2-C3-C4 102°; C3-C4-O5-H28 7°; C4-C6-O7-C8 74°; C6-O7-C8-O9 8°; O7-C8-C10-C11 -141°	1.90
3	C1-N2-C3-C4 -140°; C3-C4-O5-H28 -139°; C4-C6-O7-C8 -58°; C6-O7-C8-O9 12°; O7-C8-C10-C11 146°; hydrogen bond O5-H···O9 1.80 Å	2.03
4	C1-N2-C3-C4 -102°; C3-C4-O5-H28 -6°; C4-C6-O7-C8 -110°; C6-O7-C8-O9 9°; O7-C8-C10-C11 -25°	2.88
5	C1-N2-C3-C4 -101°; C3-C4-O5-H28 -7°; C4-C6-O7-C8 -85°; C6-O7-C8-O9 -9°; O7-C8-C10-C11 -40°	3.32

**CNc1c(O)cc2ncc(S(C)(=O)=O)nc2c1F**

conformer	shape	ΔE (kcal/mol)
1	C1-N2-C3-C4 -88°; C3-C4-O5-H23 -10°; C9-C10-S11-C12 -142°	0.00
2	C1-N2-C3-C4 -89°; C3-C4-O5-H23 -10°; C9-C10-S11-C12 -167°	0.20
3	C1-N2-C3-C4 -155°; C3-C4-O5-H23 179°; C9-C10-S11-C12 -143°	0.36